Distorted molecules: calculated positions (Å) and forces (eV/Å, ±0.009); atoms in the order of the SMILES, hydrogens last

**O=CC/C=C/c1cccs1**

Energy above the relaxed shape: 0.528 eV

Positions:
O1 1.120 -2.858 -3.393
C2 1.103 -2.509 -2.239
C3 -0.156 -2.340 -1.419
C4 -0.291 -0.914 -0.978
C5 -0.126 -0.509 0.288
C6 -0.209 0.860 0.765
C7 -0.128 1.272 2.072
C8 -0.252 2.678 2.223
C9 -0.422 3.313 1.027
S10 -0.433 2.210 -0.283
H11 2.041 -2.268 -1.707
H12 -0.076 -2.987 -0.542
H13 -1.172 -2.723 -2.146
H14 -0.504 -0.185 -1.753
H15 0.079 -1.248 1.057
H16 0.013 0.583 2.892
H17 -0.215 3.192 3.171
H18 -0.541 4.367 0.845

Forces:
O1 0.088 0.018 0.019
C2 -0.265 -0.101 -0.223
C3 -2.637 -0.870 -1.824
C4 -0.113 -0.093 -0.159
C5 -0.004 -0.035 0.067
C6 0.008 -0.008 -0.009
C7 0.005 -0.015 0.022
C8 0.007 -0.019 0.046
C9 -0.005 0.027 -0.020
S10 -0.006 0.006 -0.019
H11 -0.029 0.004 0.040
H12 -0.132 -0.058 -0.075
H13 3.086 1.134 2.185
H14 0.012 0.000 -0.001
H15 -0.015 0.010 -0.010
H16 0.000 0.008 -0.019
H17 -0.001 0.000 -0.015
H18 0.000 -0.007 -0.004

**C#C[C@@H](C=O)/C=C/c1ccccc1**

Energy above the relaxed shape: 3.535 eV

Positions:
C1 0.227 -2.208 3.407
C2 0.719 -1.308 2.989
C3 1.477 0.064 2.523
C4 2.844 -0.315 2.046
O5 3.864 0.144 2.358
C6 0.884 0.477 1.176
C7 -0.105 -0.225 0.443
C8 -0.710 0.210 -0.779
C9 -1.742 -0.446 -1.375
C10 -2.123 -0.214 -2.688
C11 -1.823 0.895 -3.312
C12 -0.922 1.825 -2.619
C13 -0.292 1.389 -1.363
H14 -0.378 -3.171 3.832
H15 1.514 0.772 3.221
H16 2.983 -1.336 1.549
H17 1.265 1.369 0.761
H18 -0.458 -1.025 0.892
H19 -1.910 -1.473 -0.933
H20 -2.943 -0.847 -3.171
H21 -2.320 1.208 -4.237
H22 -0.595 2.832 -3.051
H23 0.475 2.124 -1.065

Forces:
C1 -8.028 -13.917 6.208
C2 7.798 13.975 -5.211
C3 -2.316 -5.948 -4.050
C4 -1.166 -4.912 0.018
O5 3.412 3.246 1.163
C6 -3.147 -1.640 -1.050
C7 3.998 4.720 1.255
C8 0.953 1.598 0.402
C9 0.485 -4.051 0.173
C10 -3.762 -3.446 0.730
C11 2.176 5.620 -0.678
C12 0.776 -0.968 0.577
C13 -0.895 3.028 -4.056
H14 2.080 3.149 -1.407
H15 -0.125 2.775 2.839
H16 -1.306 0.907 -0.313
H17 0.490 0.920 -0.276
H18 -1.777 -3.976 1.928
H19 -0.484 1.307 -0.471
H20 1.443 0.525 0.890
H21 0.484 -0.272 0.260
H22 -0.672 -1.697 0.547
H23 -0.418 -0.945 0.523